A distorted molecule: calculated positions (Å) and forces (kcal/mol/Å, ±0.2); atoms in the order of the SMILES, hydrogens last

# CP(C)/C=C\[C@H](C=O)C(F)(F)F

Energy above the relaxed shape: 104.4 kcal/mol

C1: at (-0.035, 2.513, -2.158); force (-98.0, -133.4, -13.6)
P2: at (0.628, 1.194, -1.008); force (-35.5, 70.0, 73.3)
C3: at (1.621, 0.189, -1.944); force (-46.5, -139.0, -58.9)
C4: at (-0.835, 0.204, -0.574); force (-33.2, 57.5, -180.9)
C5: at (-1.022, -0.565, 0.413); force (-112.5, -62.8, 40.7)
C6: at (-0.156, -0.666, 1.568); force (-35.9, 132.7, 0.7)
C7: at (0.592, -1.767, 1.412); force (157.6, -239.4, 8.7)
O8: at (1.688, -1.874, 0.818); force (-59.6, 29.6, 17.1)
C9: at (-0.942, -0.671, 2.781); force (-45.9, 34.5, 146.2)
F10: at (-1.734, -1.672, 2.968); force (-64.1, -40.6, -53.6)
F11: at (-1.772, 0.492, 3.154); force (54.1, -48.8, -45.7)
F12: at (-0.213, -0.897, 3.902); force (48.5, 41.5, -5.0)
H13: at (-0.550, 1.960, -3.060); force (30.4, 19.8, 26.2)
H14: at (0.750, 3.029, -2.449); force (76.4, 67.7, -33.2)
H15: at (-0.895, 3.010, -1.780); force (-1.8, 21.2, 21.0)
H16: at (2.379, 0.649, -2.426); force (58.7, 42.6, -27.5)
H17: at (1.000, -0.305, -2.864); force (28.5, 20.4, 44.0)
H18: at (2.045, -0.704, -1.376); force (-14.8, 30.8, -10.6)
H19: at (-1.742, 0.194, -1.599); force (58.4, -1.0, 75.9)
H20: at (-2.046, -1.117, 0.489); force (46.9, 17.6, -2.3)
H21: at (0.545, 0.175, 1.522); force (-4.4, 6.8, 7.3)
H22: at (0.342, -2.889, 1.974); force (-7.3, 72.6, -29.5)